Isomers, computed (isolated molecules, 298.15 K)

**C4H4N2OS (±0.4 kcal/mol)**

| isomer | enthalpy above the lowest of these (kcal/mol) |
| --- | --- |
| O/N=C\c1cnsc1 | 55.6 |
| NC(=O)c1nccs1 | 0.0 |

**C8H14O3S (±0.2 kcal/mol)**

| isomer | enthalpy above the lowest of these (kcal/mol) |
| --- | --- |
| C=C(C)C[C@H](OC(C)=O)[S@@](C)=O | 0.0 |
| C=C(C)C[C@H](OC(C)=O)[S@](C)=O | 0.3 |

**C10H11NO5 (±0.7 kcal/mol)**

| isomer | enthalpy above the lowest of these (kcal/mol) |
| --- | --- |
| O=C(O)C[C@H](O)Cc1ccc([N+](=O)[O-])cc1 | 0.0 |
| O=C(OC[N+](=O)[O-])[C@H](O)Cc1ccccc1 | 15.1 |

**C6H12N2 (±0.18 kcal/mol)**

| isomer | enthalpy above the lowest of these (kcal/mol) |
| --- | --- |
| N[C@H]1C=CCC[C@@H]1N | 0.0 |
| N[C@H]1C=CCC[C@H]1N | 0.9 |

**C12H24N6O2S (±0.3 kcal/mol)**

| isomer | enthalpy above the lowest of these (kcal/mol) |
| --- | --- |
| CN[C@H](O)C[C@H]1C[C@H](N)CCNC[C@@H]1CSc1nnon1 | 0.5 |
| CN[C@H](O)C[C@H]1C[C@H](N)CCNC[C@H]1CSc1nnon1 | 0.6 |
| CN[C@H](O)C[C@H]1C[C@@H](N)CCNC[C@H]1CSc1nnon1 | 0.0 |
| CN[C@H](O)C[C@H]1C[C@@H](N)CCNC[C@@H]1CSc1nnon1 | 2.3 |

**C7H13NO2Si (±0.2 kcal/mol)**

| isomer | enthalpy above the lowest of these (kcal/mol) |
| --- | --- |
| CC(=O)N[C@H]1CC[C@H]([SiH3])C1=O | 0.0 |
| CC(=O)N[C@H]1CC[C@@H]([SiH3])C1=O | 0.1 |